**Enthalpies of isomers, computed (gas phase, 298.15 K)**

**C16H22N4O2 (±0.3 kcal/mol)**

| isomer | enthalpy above the lowest of these (kcal/mol) |
| --- | --- |
| C#C[C@H](O)[C@@H](n1nc(C(N)=O)nc1C#CC(C)C)C(C)(C)C | 0.0 |
| C#C[C@H](O)[C@H](n1nc(C(N)=O)nc1C#CC(C)C)C(C)(C)C | 2.5 |

**C11H13NO (±0.2 kcal/mol)**

| isomer | enthalpy above the lowest of these (kcal/mol) |
| --- | --- |
| N[C@H]1CC[C@H](c2ccccc2)C1=O | 0.0 |
| N[C@H]1CC[C@@H](c2ccccc2)C1=O | 0.7 |

**C6H7FO5 (±0.5 kcal/mol)**

| isomer | enthalpy above the lowest of these (kcal/mol) |
| --- | --- |
| O=C(O)CC(=O)OC(=O)CCF | 0.0 |
| CC(=O)OCC(=O)OC(=O)CF | 12.6 |
| COC(=O)CC(=O)OC(=O)CF | 13.8 |